**Computed acidities (gas phase, 298.15 K, ±0.5 kcal/mol)**

**COCC=CC(=O)CO**

ion formed	atom	deprotonation enthalpy (kcal/mol)
COCC=CC(=O)[CH-]O	C	352.2
COCC=CC(=O)C[O-]	O	366.8

**COCC=CC(=O)CS**

ion formed	atom	deprotonation enthalpy (kcal/mol)
COCC=CC(=O)C[S-]	S	342.6
COCC=CC(=O)[CH-]S	C	350.3

**CSCC(=O)C=CCN**

ion formed	atom	deprotonation enthalpy (kcal/mol)
CS[CH-]C(=O)C=CCN	C	351.5

**CSCC(=O)C=CCO**

ion formed	atom	deprotonation enthalpy (kcal/mol)
CS[CH-]C(=O)C=CCO	C	344.4
CSCC(=O)C=CC[O-]	O	363.4

**CSCC(=O)C=CCS**

ion formed	atom	deprotonation enthalpy (kcal/mol)
CSCC(=O)C=CC[S-]	S	342.1
CS[CH-]C(=O)C=CCS	C	350.8

**CSCC=CC(=O)CF**

ion formed	atom	deprotonation enthalpy (kcal/mol)
CSCC=CC(=O)[CH-]F	C	353.5

**CSCC=CC(=O)CN**

ion formed	atom	deprotonation enthalpy (kcal/mol)
CSCC=CC(=O)[CH-]N	C	352.7
CSCC=CC(=O)C[NH-]	N	375.2

**N#CCC=CC(=O)CF**

ion formed	atom	deprotonation enthalpy (kcal/mol)
N#C[CH-]C=CC(=O)CF	C	327.7
N#CCC=CC(=O)[CH-]F	C	349.2